Isomers, calculated (isolated molecules, 298.15 K):

C15H29N3O2S2 (±4 kJ/mol)

isomer: relative enthalpy (kJ/mol)
CSCC(C)(C)N1CCN(CC[C@]2(S)CCOC2)[C@H]1/C=N/O: 291.7
CN([C@H]1CNC[C@@H]1S(N)(=O)=O)[C@]12CCCC[C@H]1CCCCS2: 74.6
C[C@H](CCN)[C@H]1N[C@@H]2CO[C@H](C(N)=O)[C@@H](C(C)(C)CS)[C@@H]2S1: 0.0

C11H15NO (±1 kJ/mol)

N[C@H]1CC[C@@H](Oc2ccccc2)C1: 2.4
N[C@H]1CC[C@H](Oc2ccccc2)C1: 0.0

C6H7N3O2 (±0.9 kJ/mol)

CC(=O)N[C@H]1C(=O)N[C@H]1C#N: 1.2
CC(=O)N[C@H]1C(=O)N[C@@H]1C#N: 0.0

C15H27N2O4P (±1.3 kJ/mol)

CP(C)[C@]12CC[C@H](NO)[C@@H]3CCOC[C@]31COC[C@H]2C(N)=O: 114.9
CP(C)[C@]12CC[C@H](NO)[C@@H]3CCOC[C@@]31COC[C@@H]2C(N)=O: 40.8
CP(C)[C@]12CC[C@H](NO)[C@H]3CCOC[C@]31COC[C@H]2C(N)=O: 29.8
CP(C)[C@]12CC[C@H](NO)[C@H]3CCOC[C@@]31COC[C@H]2C(N)=O: 0.0